# Isomers (computed, gas phase, 298.15 K)

## C11H12O3 (±0.01 eV)

isomer: ΔH relative to the lowest isomer listed (eV)
- C/C(=C\CC(=O)O)Oc1ccccc1: 0.087
- C/C(=C/CC(=O)O)Oc1ccccc1: 0.000

## C9H12O3 (±0.01 eV)

- C=CC/C=C\C(=O)COC(C)=O: 0.070
- C=CC/C=C/C(=O)COC(C)=O: 0.000

## C9H8F2N4O2 (±0.012 eV)

- C#C[C@H]1Cc2nnn(C(F)F)c2C[C@H]1[N+](=O)[O-]: 0.014
- C#C[C@H]1Cc2nnn(C(F)F)c2C[C@@H]1[N+](=O)[O-]: 0.000

## C8H12O2S (±0.009 eV)

- C=C[C@H](OC/C=C\C=O)SC: 0.163
- C=C[C@H](OC/C=C/C=O)SC: 0.000

## C5H10S2 (±0.007 eV)

- CS/C=C/CSC: 0.024
- CS/C=C\CSC: 0.000

## C6H10O5S2 (±0.02 eV)

- C[S@](=O)CC(=O)C(=O)CS(C)(=O)=O: 0.654
- C[S@](=O)[C@@H]1COC(=O)[C@H]1S(C)(=O)=O: 0.000

## C13H20N4S (±0.012 eV)

- CN(C)[C@H]1CCSCC[C@@H]1/N=N/c1cccnc1: 0.058
- CN(C)[C@H]1CCSCC[C@H]1/N=N/c1cccnc1: 0.000

## C8H10F3NO3 (±0.011 eV)

- C=C[C@H](CC(=O)O)N/C=C/OC(F)(F)F: 0.126
- C=C[C@H](CC(=O)O)N/C=C\OC(F)(F)F: 0.000